# Bond strengths, computed (isolated molecules, 298.15 K, machine-learned potential, ±2 kJ/mol)

## CCc1cccc(Cc2ccc(C#N)cc2)c1

bond	radicals formed	bond dissociation enthalpy (kJ/mol)
C-C	CCc1cccc(Cc2cc[c]cc2)c1 + [C]#N	562
C-H	CCc1cccc(Cc2c[c]c(C#N)cc2)c1 + [H]	478
C-H	CCc1cccc(Cc2[c]cc(C#N)cc2)c1 + [H]	474
C-H	CCc1cc[c]c(Cc2ccc(C#N)cc2)c1 + [H]	472
C-H	CCc1[c]ccc(Cc2ccc(C#N)cc2)c1 + [H]	472
C-H	CCc1[c]c(Cc2ccc(C#N)cc2)ccc1 + [H]	471
C-H	CCc1c[c]cc(Cc2ccc(C#N)cc2)c1 + [H]	471
C-C	[CH2]C + N#Cc1ccc(Cc2c[c]ccc2)cc1	428
C-H	[CH2]Cc1cccc(Cc2ccc(C#N)cc2)c1 + [H]	426
C-C	[CH2]c1cccc(CC)c1 + N#Cc1cc[c]cc1	383
C-C	CCc1c[c]ccc1 + [CH2]c1ccc(C#N)cc1	377
C-H	C[CH]c1cccc(Cc2ccc(C#N)cc2)c1 + [H]	366
C-H	CCc1cccc([CH]c2ccc(C#N)cc2)c1 + [H]	345
C-C	[CH3] + [CH2]c1cccc(Cc2ccc(C#N)cc2)c1	324

## CCc1cccc(ON=O)c1

bond	radicals formed	bond dissociation enthalpy (kJ/mol)
C-H	CCc1cc[c]c(ON=O)c1 + [H]	478
C-H	CCc1[c]c(ON=O)ccc1 + [H]	476
C-H	CCc1[c]ccc(ON=O)c1 + [H]	474
C-H	CCc1c[c]cc(ON=O)c1 + [H]	472
C-C	[CH2]C + O=NOc1c[c]ccc1	429
C-H	[CH2]Cc1cccc(ON=O)c1 + [H]	426
C-H	C[CH]c1cccc(ON=O)c1 + [H]	366
C-C	[CH3] + [CH2]c1cccc(ON=O)c1	325
C-O	CCc1c[c]ccc1 + [O]N=O	306
N-O	CCc1cccc([O])c1 + [N]=O	82

## CCc1cccc(OS(C)(=O)=O)c1

bond	radicals formed	bond dissociation enthalpy (kJ/mol)
C-H	CCc1cc[c]c(OS(C)(=O)=O)c1 + [H]	481
C-H	CCc1[c]c(OS(C)(=O)=O)ccc1 + [H]	480
C-H	CCc1[c]ccc(OS(C)(=O)=O)c1 + [H]	474
C-H	CCc1c[c]cc(OS(C)(=O)=O)c1 + [H]	473
C-H	[CH2]S(=O)(=O)Oc1cccc(CC)c1 + [H]	438
C-C	[CH2]C + CS(=O)(=O)Oc1c[c]ccc1	432
C-H	[CH2]Cc1cccc(OS(C)(=O)=O)c1 + [H]	427
C-O	CCc1c[c]ccc1 + CS([O])(=O)=O	421
C-H	C[CH]c1cccc(OS(C)(=O)=O)c1 + [H]	374
C-S	CCc1cccc(O[S](=O)=O)c1 + [CH3]	329
C-C	[CH3] + [CH2]c1cccc(OS(C)(=O)=O)c1	327
O-S	CCc1cccc([O])c1 + C[S](=O)=O	247

## CN(C)Cc1cccc(Br)c1

bond	radicals formed	bond dissociation enthalpy (kJ/mol)
C-H	CN(C)Cc1cc[c]c(Br)c1 + [H]	478
C-H	CN(C)Cc1[c]ccc(Br)c1 + [H]	477
C-H	CN(C)Cc1[c]c(Br)ccc1 + [H]	477
C-H	CN(C)Cc1c[c]cc(Br)c1 + [H]	471
C-C	[CH2]N(C)C + Brc1c[c]ccc1	399
C-H	[CH2]N(C)Cc1cccc(Br)c1 + [H]	388
C-H	CN(C)[CH]c1cccc(Br)c1 + [H]	352
C-Br	CN(C)Cc1c[c]ccc1 + [Br]	344
C-N	[CH3] + C[N]Cc1cccc(Br)c1	333
C-N	C[N]C + [CH2]c1cccc(Br)c1	285

## CN(C)Cc1cccc(N[N+](=O)[O-])c1

bond	radicals formed	bond dissociation enthalpy (kJ/mol)
C-H	CN(C)Cc1[c]c(N[N+](=O)[O-])ccc1 + [H]	479
C-H	CN(C)Cc1cc[c]c(N[N+](=O)[O-])c1 + [H]	478
C-H	CN(C)Cc1[c]ccc(N[N+](=O)[O-])c1 + [H]	474
C-H	CN(C)Cc1c[c]cc(N[N+](=O)[O-])c1 + [H]	473
C-N	CN(C)Cc1c[c]ccc1 + [NH][N+](=O)[O-]	430
C-C	[CH2]N(C)C + O=[N+]([O-])Nc1c[c]ccc1	403
C-H	[CH2]N(C)Cc1cccc(N[N+](=O)[O-])c1 + [H]	390
N-H	CN(C)Cc1cccc([N][N+](=O)[O-])c1 + [H]	366
C-H	CN(C)[CH]c1cccc(N[N+](=O)[O-])c1 + [H]	353
C-N	[CH3] + C[N]Cc1cccc(N[N+](=O)[O-])c1	332
C-N	C[N]C + [CH2]c1cccc(N[N+](=O)[O-])c1	287
N-N	CN(C)Cc1cccc([NH])c1 + O=[N+][O-]	146

## CN(C)Cc1cccc([N+](=O)[O-])c1

bond	radicals formed	bond dissociation enthalpy (kJ/mol)
C-H	CN(C)Cc1cc[c]c([N+](=O)[O-])c1 + [H]	484
C-H	CN(C)Cc1[c]c([N+](=O)[O-])ccc1 + [H]	483
C-H	CN(C)Cc1[c]ccc([N+](=O)[O-])c1 + [H]	475
C-H	CN(C)Cc1c[c]cc([N+](=O)[O-])c1 + [H]	474
C-C	[CH2]N(C)C + O=[N+]([O-])c1c[c]ccc1	403
C-H	[CH2]N(C)Cc1cccc([N+](=O)[O-])c1 + [H]	389
C-H	CN(C)[CH]c1cccc([N+](=O)[O-])c1 + [H]	350
C-N	[CH3] + C[N]Cc1cccc([N+](=O)[O-])c1	332
C-N	CN(C)Cc1c[c]ccc1 + O=[N+][O-]	309
C-N	C[N]C + [CH2]c1cccc([N+](=O)[O-])c1	287

## CN(C)c1cccc(CC2CC2)c1

bond	radicals formed	bond dissociation enthalpy (kJ/mol)
C-H	CN(C)c1cc[c]c(CC2CC2)c1 + [H]	475
C-H	CN(C)c1c[c]cc(CC2CC2)c1 + [H]	468
C-H	CN(C)c1[c]ccc(CC2CC2)c1 + [H]	466
C-H	CN(C)c1[c]c(CC2CC2)ccc1 + [H]	464
C-H	CN(C)c1cccc(CC2[CH]C2)c1 + [H]	454
C-H	CN(C)c1cccc(C[C]2CC2)c1 + [H]	441
C-C	CN(C)c1c[c]ccc1 + [CH2]C1CC1	415
C-N	C[N]C + [c]1cccc(CC2CC2)c1	393
C-H	[CH2]N(C)c1cccc(CC2CC2)c1 + [H]	376
C-C	[CH2]c1cccc(N(C)C)c1 + [CH]1CC1	361
C-H	CN(C)c1cccc([CH]C2CC2)c1 + [H]	360
C-N	[CH3] + C[N]c1cccc(CC2CC2)c1	290

## CN(C)c1cccc(CCCl)c1

bond	radicals formed	bond dissociation enthalpy (kJ/mol)
C-H	CN(C)c1cc[c]c(CCCl)c1 + [H]	476
C-H	CN(C)c1c[c]cc(CCCl)c1 + [H]	470
C-H	CN(C)c1[c]ccc(CCCl)c1 + [H]	467
C-H	CN(C)c1[c]c(CCCl)ccc1 + [H]	465
C-C	CN(C)c1c[c]ccc1 + [CH2]CCl	429
C-H	CN(C)c1cccc(C[CH]Cl)c1 + [H]	410
C-N	C[N]C + ClCCc1c[c]ccc1	396
C-H	[CH2]N(C)c1cccc(CCCl)c1 + [H]	377
C-H	CN(C)c1cccc([CH]CCl)c1 + [H]	369
C-Cl	[CH2]Cc1cccc(N(C)C)c1 + [Cl]	359
C-C	[CH2]c1cccc(N(C)C)c1 + [CH2]Cl	324
C-N	[CH3] + C[N]c1cccc(CCCl)c1	293